# Conformers, computed (gas phase, atoms numbered as in the SMILES, hydrogens last, machine-learned potential, ±0.4 kJ/mol)

## N=C[C@@H]1CO1

conformer: shape, ΔE (kJ/mol)
1: N1-C2-C3-C4 -145°, 0.0
2: N1-C2-C3-C4 66°; hydrogen bond N1-H···O5 2.30 Å, 1.6

## C=CCC(=C)CO/C=C/C1CCC1

1: C1-C2-C3-C4 -112°; C2-C3-C4-C5 -116°; C3-C4-C6-O7 55°; C4-C6-O7-C8 -176°; C6-O7-C8-C9 -1°, 0.0
2: C1-C2-C3-C4 117°; C2-C3-C4-C5 -13°; C3-C4-C6-O7 54°; C4-C6-O7-C8 -178°; C6-O7-C8-C9 0°, 2.1
3: C1-C2-C3-C4 -112°; C2-C3-C4-C5 -115°; C3-C4-C6-O7 52°; C4-C6-O7-C8 68°; C6-O7-C8-C9 -163°, 5.3
4: C1-C2-C3-C4 -111°; C2-C3-C4-C5 -111°; C3-C4-C6-O7 43°; C4-C6-O7-C8 73°; C6-O7-C8-C9 0°, 5.7
5: C1-C2-C3-C4 114°; C2-C3-C4-C5 101°; C3-C4-C6-O7 166°; C4-C6-O7-C8 -80°; C6-O7-C8-C9 4°, 7.0

## C=CCC(=C)CO/C=C\C1CCC1

1: C1-C2-C3-C4 -109°; C2-C3-C4-C5 -118°; C3-C4-C6-O7 52°; C4-C6-O7-C8 -166°; C6-O7-C8-C9 179°, 0.0
2: C1-C2-C3-C4 -119°; C2-C3-C4-C5 -117°; C3-C4-C6-O7 177°; C4-C6-O7-C8 174°; C6-O7-C8-C9 168°, 2.9
3: C1-C2-C3-C4 -119°; C2-C3-C4-C5 -111°; C3-C4-C6-O7 -177°; C4-C6-O7-C8 -176°; C6-O7-C8-C9 -167°, 3.0
4: C1-C2-C3-C4 112°; C2-C3-C4-C5 119°; C3-C4-C6-O7 -53°; C4-C6-O7-C8 170°; C6-O7-C8-C9 177°, 3.4
5: C1-C2-C3-C4 108°; C2-C3-C4-C5 119°; C3-C4-C6-O7 -52°; C4-C6-O7-C8 161°; C6-O7-C8-C9 168°, 4.5

## NCc1ccc(/C=N/c2c[nH]c(S)n2)cc1

1: H17-N1-C2-C3 56°; N1-C2-C3-C4 83°; C5-C6-C7-N8 0°; C7-N8-C9-C10 179°; N11-C12-S13-H26 170°, 0.0
2: H17-N1-C2-C3 65°; N1-C2-C3-C4 38°; C5-C6-C7-N8 -177°; C7-N8-C9-C10 -177°; N11-C12-S13-H26 -179°, 0.2
3: H17-N1-C2-C3 -66°; N1-C2-C3-C4 144°; C5-C6-C7-N8 -179°; C7-N8-C9-C10 -180°; N11-C12-S13-H26 -170°, 0.4
4: H17-N1-C2-C3 -67°; N1-C2-C3-C4 32°; C5-C6-C7-N8 -178°; C7-N8-C9-C10 -178°; N11-C12-S13-H26 -175°, 2.6

## NCc1ccc(/C=N\c2c[nH]c(S)n2)cc1

1: H17-N1-C2-C3 60°; N1-C2-C3-C4 97°; C5-C6-C7-N8 -150°; C7-N8-C9-C10 -147°; N11-C12-S13-H26 178°, 0.0
2: H17-N1-C2-C3 -177°; N1-C2-C3-C4 41°; C5-C6-C7-N8 34°; C7-N8-C9-C10 -146°; N11-C12-S13-H26 163°, 0.1
3: H17-N1-C2-C3 -67°; N1-C2-C3-C4 145°; C5-C6-C7-N8 -33°; C7-N8-C9-C10 147°; N11-C12-S13-H26 -170°, 0.3
4: H17-N1-C2-C3 -176°; N1-C2-C3-C4 -140°; C5-C6-C7-N8 -30°; C7-N8-C9-C10 144°; N11-C12-S13-H26 -172°, 0.3
5: H17-N1-C2-C3 58°; N1-C2-C3-C4 85°; C5-C6-C7-N8 150°; C7-N8-C9-C10 147°; N11-C12-S13-H26 -174°, 0.3

## COC(=O)[C@@H]1C[C@H](CN)S1

1: C1-O2-C3-O4 2°; O2-C3-C5-C6 -180°; C6-C7-C8-N9 -54°; C7-C8-N9-H20 -60°, 0.0
2: C1-O2-C3-O4 3°; O2-C3-C5-C6 -175°; C6-C7-C8-N9 -167°; C7-C8-N9-H20 62°, 0.9
3: C1-O2-C3-O4 3°; O2-C3-C5-C6 -175°; C6-C7-C8-N9 -169°; C7-C8-N9-H20 -174°, 1.2
4: C1-O2-C3-O4 2°; O2-C3-C5-C6 176°; C6-C7-C8-N9 -48°; C7-C8-N9-H20 -180°, 5.1
5: C1-O2-C3-O4 2°; O2-C3-C5-C6 179°; C6-C7-C8-N9 -169°; C7-C8-N9-H20 169°, 6.1